Computed positions (bohr), relaxed molecules. Atoms in the order of the SMILES, hydrogens last

O=C(O)CC1=C[C@H](C2CC2)C1:

atom,x (bohr),y (bohr),z (bohr)
O1,4.609,-2.391,0.019
C2,3.556,-4.107,1.067
O3,4.764,-6.242,1.770
C4,0.791,-4.214,1.754
C5,-0.490,-1.743,1.398
C6,-2.354,-0.924,-0.105
C7,-2.296,1.750,0.925
C8,-1.603,3.848,-0.863
C9,0.276,3.374,-2.932
C10,-2.469,3.779,-3.566
C11,-0.107,0.787,2.673
H12,6.499,-6.040,1.244
H13,-0.079,-5.675,0.587
H14,0.658,-4.865,3.707
H15,-3.497,-1.839,-1.533
H16,-3.996,2.255,1.983
H17,-1.527,5.701,0.002
H18,1.588,4.867,-3.388
H19,1.025,1.482,-3.101
H20,-3.005,5.534,-4.457
H21,-3.542,2.149,-4.167
H22,-0.503,0.836,4.695
H23,1.708,1.678,2.288

C=CCCOC(=N)CB(O)O:

atom,x (bohr),y (bohr),z (bohr)
C1,3.895,-2.632,1.738
C2,2.631,-0.837,2.978
C3,0.162,-1.272,4.287
C4,-1.862,0.616,3.529
O5,-2.390,0.429,0.879
C6,-1.499,2.274,-0.651
N7,-0.167,4.079,0.207
C8,-2.244,1.756,-3.323
B9,-0.715,-0.459,-4.642
O10,1.037,-1.941,-3.497
O11,-1.213,-0.862,-7.135
H12,3.168,-4.541,1.614
H13,5.685,-2.248,0.835
H14,3.391,1.064,3.061
H15,-0.495,-3.190,3.916
H16,0.422,-1.092,6.331
H17,-3.632,0.176,4.479
H18,-1.294,2.539,3.970
H19,0.300,5.267,-1.221
H20,-2.035,3.465,-4.453
H21,-4.241,1.239,-3.377
H22,1.321,-1.606,-1.731
H23,-0.224,-2.229,-7.796

Nc1ccc(CC(=C=O)C(F)(F)F)cc1:

atom,x (bohr),y (bohr),z (bohr)
N1,-1.392,-1.674,7.479
C2,-0.602,-1.094,5.032
C3,-0.063,1.394,4.345
C4,0.824,1.948,1.940
C5,1.210,0.049,0.160
C6,2.062,0.664,-2.481
C7,-0.149,0.890,-4.284
C8,-2.508,0.619,-3.513
O9,-4.566,0.376,-2.822
C10,0.294,1.429,-6.996
F11,1.764,-0.332,-8.078
F12,1.490,3.639,-7.339
F13,-1.865,1.525,-8.310
C14,0.677,-2.435,0.860
C15,-0.212,-3.008,3.257
H16,-2.397,-3.283,7.616
H17,-2.257,-0.241,8.383
H18,-0.335,2.900,5.705
H19,1.223,3.891,1.442
H20,3.329,-0.807,-3.181
H21,3.113,2.437,-2.493
H22,0.963,-3.945,-0.490
H23,-0.599,-4.952,3.766

C=C(C)/C=C/C=C\C=C/B(O)O:

atom,x (bohr),y (bohr),z (bohr)
C1,-7.447,1.515,-4.779
C2,-5.554,0.311,-3.591
C3,-5.455,-2.521,-3.459
C4,-3.549,1.765,-2.396
C5,-1.577,0.771,-1.122
C6,0.346,2.324,0.035
C7,2.367,1.521,1.384
C8,2.949,-1.101,1.907
C9,4.934,-1.947,3.278
B10,7.035,-0.382,4.616
O11,7.118,2.190,4.498
O12,8.905,-1.542,5.984
H13,-7.505,3.556,-4.867
H14,-8.962,0.484,-5.679
H15,-7.060,-3.348,-4.437
H16,-3.726,-3.235,-4.323
H17,-5.479,-3.169,-1.502
H18,-3.687,3.806,-2.554
H19,-1.429,-1.261,-0.954
H20,0.119,4.346,-0.216
H21,3.648,2.917,2.141
H22,1.667,-2.497,1.129
H23,5.050,-3.990,3.465
H24,8.534,2.835,5.430
H25,8.762,-3.344,6.004